**Calculated proton affinities (gas phase, 298.15 K, machine-learned potential, ±0.5 kcal/mol)**

CC(=O)c1ccns1:

| ion formed | atom | proton affinity (kcal/mol) |
| --- | --- | --- |
| CC(=O)c1cc[nH+]s1 | N | 208.5 |

C#CC(C)CCOC:

| ion formed | atom | proton affinity (kcal/mol) |
| --- | --- | --- |
| C#CC(C)CC[OH+]C | O | 204.0 |